**Reaction energies (computed, isolated molecules, 298.15 K, ±2 kJ/mol)**

{"reaction": "CCNc1nnsn1 + ClCl (chlorine) → CC(Cl)Nc1nnsn1 + Cl (hydrogen chloride)", "delta_h_kj_per_mol": -123, "delta_g_kj_per_mol": -121}
{"reaction": "CCNc1nnsn1 + C (methane) → CC (ethane) + CNc1nnsn1", "delta_h_kj_per_mol": 19, "delta_g_kj_per_mol": 15}